## Reaction energies, computed (isolated molecules, 298.15 K, ±0.019 to 0.04 eV)

reaction: type; heat of reaction (eV); Gibbs energy of reaction (eV); log10 K
- COCC(=N)[SiH3] + methane, C = CCOC + N=C[SiH3]: exchange of groups with methane; 0.337; 0.260; -4.4
- COCC(=N)[SiH3] + hydrogen, [H][H] = COCC(N)[SiH3]: hydrogenation of the C=N bond; -1.017; -0.626; 10.6
- COCC(=N)[SiH3] + chlorine, ClCl = COC(Cl)C(=N)[SiH3] + hydrogen chloride, Cl: chlorination of a saturated carbon; -1.440; -1.404; 23.7
- COCC(=N)[SiH3] + chlorine, ClCl = N=C([SiH3])COCCl + hydrogen chloride, Cl: chlorination of a saturated carbon; -1.334; -1.316; 22.3
- FC(F)(F)c1ccc(CCCBr)cc1 + chlorine, ClCl = FC(F)(F)c1ccc(CCCBr)cc1Cl + hydrogen chloride, Cl: chlorination of the aromatic ring; -1.140; -1.099; 18.6
- FC(F)(F)c1ccc(CCCBr)cc1 + chlorine, ClCl = FC(F)(F)c1ccc(CCCBr)c(Cl)c1 + hydrogen chloride, Cl: chlorination of the aromatic ring; -1.268; -1.232; 20.8
- FC(F)(F)c1ccc(CCCBr)cc1 = C=CCc1ccc(C(F)(F)F)cc1 + hydrogen bromide, Br: loss of hydrogen bromide; 0.783; 0.290; -4.9
- FC(F)(F)c1ccc(CCCBr)cc1 + nitric acid, O[N+](=O)[O-] = O=[N+]([O-])c1cc(CCCBr)ccc1C(F)(F)F + water, O: nitration of the aromatic ring with nitric acid; -0.968; -0.885; 15.0